Bond dissociation enthalpies, calculated (gas phase, 298.15 K, some bonds left out, ±0.02 eV)

CS(=O)(=O)CNC(=O)c1cccc(C#N)c1

bond: radicals formed | bond dissociation enthalpy (eV)
C-S: [CH3] (methyl radical) + N#Cc1cccc(C(=O)NC[S](=O)=O)c1 | 3.131
C-S: C[S](=O)=O + [CH2]NC(=O)c1cccc(C#N)c1 | 2.826
C-N: [CH2]S(C)(=O)=O + N#Cc1cccc(C([NH])=O)c1 | 4.244
C-N: CS(=O)(=O)C[NH] + N#Cc1cccc([C]=O)c1 | 4.254
C-C: CS(=O)(=O)CN[C]=O + N#Cc1c[c]ccc1 | 4.438
C-C: CS(=O)(=O)CNC(=O)c1c[c]ccc1 + [C]#N | 5.739
C-H: [CH2]S(=O)(=O)CNC(=O)c1cccc(C#N)c1 + [H] (hydrogen atom) | 4.523
C-H: CS(=O)(=O)[CH]NC(=O)c1cccc(C#N)c1 + [H] (hydrogen atom) | 4.034
N-H: CS(=O)(=O)C[N]C(=O)c1cccc(C#N)c1 + [H] (hydrogen atom) | 4.694
C-H: CS(=O)(=O)CNC(=O)c1[c]ccc(C#N)c1 + [H] (hydrogen atom) | 4.841
C-H: CS(=O)(=O)CNC(=O)c1c[c]cc(C#N)c1 + [H] (hydrogen atom) | 4.934
C-H: CS(=O)(=O)CNC(=O)c1cc[c]c(C#N)c1 + [H] (hydrogen atom) | 4.984
C-H: CS(=O)(=O)CNC(=O)c1[c]c(C#N)ccc1 + [H] (hydrogen atom) | 4.899

O=C(CP(=O)(O)O)OCC1CC1

C-C: O=[C]OCC1CC1 + [CH2]P(=O)(O)O | 4.107
C-P: [CH2]C(=O)OCC1CC1 + O=[P](O)O | 3.897
O-P: O=C(C[P](=O)O)OCC1CC1 + [OH] (hydroxyl radical) | 5.290
C-O: O=[C]CP(=O)(O)O + [O]CC1CC1 | 4.468
C-O: [O]C(=O)CP(=O)(O)O + [CH2]C1CC1 | 3.953
C-C: [CH2]OC(=O)CP(=O)(O)O + [CH]1CC1 | 4.342
C-H: O=C([CH]P(=O)(O)O)OCC1CC1 + [H] (hydrogen atom) | 4.239
O-H: [O]P(=O)(O)CC(=O)OCC1CC1 + [H] (hydrogen atom) | 5.017
C-H: O=C(CP(=O)(O)O)O[CH]C1CC1 + [H] (hydrogen atom) | 4.225
C-H: O=C(CP(=O)(O)O)OC[C]1CC1 + [H] (hydrogen atom) | 4.682
C-H: O=C(CP(=O)(O)O)OCC1[CH]C1 + [H] (hydrogen atom) | 4.745

CC(C)(C)C(O)=CC(=O)C[Si](C)(C)C

C-C: [CH3] (methyl radical) + C[C](C)C(O)=CC(=O)C[Si](C)(C)C | 3.284
C-O: CC(C)(C)[C]=CC(=O)C[Si](C)(C)C + [OH] (hydroxyl radical) | 5.161
C-C: [CH]=C(O)C(C)(C)C + C[Si](C)(C)C[C]=O | 4.741
C-C: CC(C)(C)C(O)=C[C]=O + [CH2][Si](C)(C)C | 3.891
C-Si: [CH2]C(=O)C=C(O)C(C)(C)C + C[Si](C)C | 3.839
C-Si: C[Si](C)CC(=O)C=C(O)C(C)(C)C + [CH3] (methyl radical) | 4.015
C-H: [CH2]C(C)(C)C(O)=CC(=O)C[Si](C)(C)C + [H] (hydrogen atom) | 4.455
O-H: CC(C)(C)C([O])=CC(=O)C[Si](C)(C)C + [H] (hydrogen atom) | 4.180
C-H: CC(C)(C)C(O)=[C]C(=O)C[Si](C)(C)C + [H] (hydrogen atom) | 4.993
C-H: CC(C)(C)C(O)=CC(=O)[CH][Si](C)(C)C + [H] (hydrogen atom) | 4.111
C-H: [CH2][Si](C)(C)CC(=O)C=C(O)C(C)(C)C + [H] (hydrogen atom) | 4.396

CC(=O)N1CCN(C(N)=O)CC1

C-C: [CH3] (methyl radical) + NC(=O)N1CCN([C]=O)CC1 | 3.750
C-N: C[C]=O (acetyl radical) + NC(=O)N1CC[N]CC1 | 3.929
C-N: CC(=O)N1CC[N]CC1 + N[C]=O | 3.868
C-N: CC(=O)N1CCN([C]=O)CC1 + [NH2] (amino radical) | 4.127
C-H: [CH2]C(=O)N1CCN(C(N)=O)CC1 + [H] (hydrogen atom) | 4.298
C-H: CC(=O)N1[CH]CN(C(N)=O)CC1 + [H] (hydrogen atom) | 4.062
C-H: CC(=O)N1C[CH]N(C(N)=O)CC1 + [H] (hydrogen atom) | 4.048
N-H: CC(=O)N1CCN(C([NH])=O)CC1 + [H] (hydrogen atom) | 4.638

Oc1cccc(C=CCS)c1

C-O: [OH] (hydroxyl radical) + SCC=Cc1c[c]ccc1 | 4.834
C-C: Oc1c[c]ccc1 + [CH]=CCS | 5.079
C-C: [CH]=Cc1cccc(O)c1 + [CH2]S | 4.129
C-S: [CH2]C=Cc1cccc(O)c1 + [SH] (sulfanyl radical) | 2.435
O-H: [O]c1cccc(C=CCS)c1 + [H] (hydrogen atom) | 3.802
C-H: Oc1[c]ccc(C=CCS)c1 + [H] (hydrogen atom) | 4.928
C-H: Oc1c[c]cc(C=CCS)c1 + [H] (hydrogen atom) | 4.888
C-H: Oc1cc[c]c(C=CCS)c1 + [H] (hydrogen atom) | 4.911
C-H: Oc1cccc([C]=CCS)c1 + [H] (hydrogen atom) | 4.541
C-H: Oc1cccc(C=[C]CS)c1 + [H] (hydrogen atom) | 4.688
C-H: Oc1cccc(C=C[CH]S)c1 + [H] (hydrogen atom) | 3.431
S-H: Oc1cccc(C=CC[S])c1 + [H] (hydrogen atom) | 3.803
C-H: Oc1[c]c(C=CCS)ccc1 + [H] (hydrogen atom) | 4.895

COC(=O)c1cc(C(F)(F)F)nc(CO)n1

C-O: [CH3] (methyl radical) + [O]C(=O)c1cc(C(F)(F)F)nc(CO)n1 | 3.921
C-O: C[O] (methoxy radical) + O=[C]c1cc(C(F)(F)F)nc(CO)n1 | 4.456
C-C: CO[C]=O + OCc1n[c]cc(C(F)(F)F)n1 | 4.264
C-C: COC(=O)c1c[c]nc(CO)n1 + F[C](F)F | 4.393
C-F: COC(=O)c1cc([C](F)F)nc(CO)n1 + [F] (fluorine atom) | 5.043
C-C: COC(=O)c1cc(C(F)(F)F)n[c]n1 + [CH2]O | 4.362
C-O: [CH2]c1nc(C(=O)OC)cc(C(F)(F)F)n1 + [OH] (hydroxyl radical) | 3.668
C-H: [CH2]OC(=O)c1cc(C(F)(F)F)nc(CO)n1 + [H] (hydrogen atom) | 4.295
C-H: COC(=O)c1[c]c(C(F)(F)F)nc(CO)n1 + [H] (hydrogen atom) | 5.113
C-H: COC(=O)c1cc(C(F)(F)F)nc([CH]O)n1 + [H] (hydrogen atom) | 3.425
O-H: COC(=O)c1cc(C(F)(F)F)nc(C[O])n1 + [H] (hydrogen atom) | 4.719

CC(C)C1CCCCC1C

C-C: [CH3] (methyl radical) + C[CH]C1CCCCC1C | 3.736
C-C: C[CH]C (isopropyl radical) + CC1[CH]CCCC1 | 3.662
C-C: CC(C)C1[CH]CCCC1 + [CH3] (methyl radical) | 3.806
C-H: [CH2]C(C)C1CCCCC1C + [H] (hydrogen atom) | 4.380
C-H: C[C](C)C1CCCCC1C + [H] (hydrogen atom) | 4.127
C-H: CC(C)[C]1CCCCC1C + [H] (hydrogen atom) | 4.219
C-H: CC(C)C1[CH]CCCC1C + [H] (hydrogen atom) | 4.268
C-H: CC(C)C1C[CH]CCC1C + [H] (hydrogen atom) | 4.292
C-H: CC(C)C1CC[CH]CC1C + [H] (hydrogen atom) | 4.289
C-H: CC(C)C1CCC[CH]C1C + [H] (hydrogen atom) | 4.300
C-H: C[C]1CCCCC1C(C)C + [H] (hydrogen atom) | 4.230
C-H: [CH2]C1CCCCC1C(C)C + [H] (hydrogen atom) | 4.395

COC(=O)CC(F)F

C-O: [CH3] (methyl radical) + [O]C(=O)CC(F)F | 3.898
C-O: C[O] (methoxy radical) + O=[C]CC(F)F | 4.411
C-C: CO[C]=O + [CH2]C(F)F | 4.097
C-C: [CH2]C(=O)OC + F[CH]F | 3.931
C-F: COC(=O)C[CH]F + [F] (fluorine atom) | 5.255
C-H: [CH2]OC(=O)CC(F)F + [H] (hydrogen atom) | 4.335
C-H: COC(=O)[CH]C(F)F + [H] (hydrogen atom) | 4.265
C-H: COC(=O)C[C](F)F + [H] (hydrogen atom) | 4.467